# Conformers, calculated (isolated molecules, atoms numbered as in the SMILES, hydrogens last, ±0.1 kcal/mol)

## Cc1ccc(/C=C/C=C\C=C\CC(=O)O)cc1

| conformer | shape | relative energy (kcal/mol) |
| --- | --- | --- |
| 1 | C4-C5-C6-C7 9°; C6-C7-C8-C9 -178°; C8-C9-C10-C11 179°; C10-C11-C12-C13 -130°; C11-C12-C13-O14 -12° | 0.00 |
| 2 | C4-C5-C6-C7 -179°; C6-C7-C8-C9 -180°; C8-C9-C10-C11 180°; C10-C11-C12-C13 115°; C11-C12-C13-O14 -122° | 0.21 |
| 3 | C4-C5-C6-C7 173°; C6-C7-C8-C9 -175°; C8-C9-C10-C11 43°; C10-C11-C12-C13 119°; C11-C12-C13-O14 3° | 1.19 |
| 4 | C4-C5-C6-C7 -179°; C6-C7-C8-C9 180°; C8-C9-C10-C11 179°; C10-C11-C12-C13 -4°; C11-C12-C13-O14 29° | 1.29 |
| 5 | C4-C5-C6-C7 16°; C6-C7-C8-C9 40°; C8-C9-C10-C11 -175°; C10-C11-C12-C13 -131°; C11-C12-C13-O14 -12° | 3.21 |

## CC(=O)c1c(Oc2cnco2)cnnc1B(O)O

| conformer | shape | relative energy (kcal/mol) |
| --- | --- | --- |
| 1 | C1-C2-C4-C5 89°; C4-C5-O6-C7 -174°; C5-O6-C7-C8 -110°; N14-C15-B16-O17 -174°; C15-B16-O17-H25 -180°; hydrogen bond O18-H···N14 2.21 Å | 0.00 |
| 2 | C1-C2-C4-C5 86°; C4-C5-O6-C7 -155°; C5-O6-C7-C8 43°; N14-C15-B16-O17 6°; C15-B16-O17-H25 -1°; hydrogen bond O17-H···N14 2.22 Å | 1.57 |
| 3 | C1-C2-C4-C5 83°; C4-C5-O6-C7 -134°; C5-O6-C7-C8 25°; N14-C15-B16-O17 -170°; C15-B16-O17-H25 -180°; hydrogen bond O18-H···N14 2.23 Å | 1.72 |
| 4 | C1-C2-C4-C5 70°; C4-C5-O6-C7 66°; C5-O6-C7-C8 13°; N14-C15-B16-O17 14°; C15-B16-O17-H25 -2°; hydrogen bond O17-H···N14 2.24 Å | 2.57 |

## C=C[C@@H](Cl)O/C=C/[S@@](C)=O

| conformer | shape | relative energy (kcal/mol) |
| --- | --- | --- |
| 1 | C1-C2-C3-Cl4 113°; C2-C3-O5-C6 167°; C3-O5-C6-C7 5°; C6-C7-S8-C9 -116° | 0.00 |
| 2 | C1-C2-C3-Cl4 113°; C2-C3-O5-C6 167°; C3-O5-C6-C7 172°; C6-C7-S8-C9 -118° | 0.89 |
| 3 | C1-C2-C3-Cl4 -125°; C2-C3-O5-C6 166°; C3-O5-C6-C7 171°; C6-C7-S8-C9 -118° | 1.00 |
| 4 | C1-C2-C3-Cl4 7°; C2-C3-O5-C6 -57°; C3-O5-C6-C7 179°; C6-C7-S8-C9 -116° | 1.76 |
| 5 | C1-C2-C3-Cl4 118°; C2-C3-O5-C6 -58°; C3-O5-C6-C7 169°; C6-C7-S8-C9 -115° | 1.96 |